## Conformers, computed (isolated molecules, atoms numbered as in the SMILES, hydrogens last, ±0.4 kJ/mol)

### C(#C[C@@H]1CCCNC1)c1ccccc1

conformer,shape,ΔE (kJ/mol)
1,C2 on C3 equatorial,0.00
2,differs in other angles,24.13
3,differs in other angles,24.37
4,differs in other angles,27.00
5,differs in other angles,27.37

### C(#C[C@@H]1CCCN[C@H]2CCCCO[C@H]12)c1cccnc1

conformer,shape,ΔE (kJ/mol)
1,differs in other angles,0.00
2,differs in other angles,4.08
3,differs in other angles,5.79
4,differs in other angles,19.12
5,differs in other angles,23.43

### C(#C[C@@H]1CCCOC1)c1ccccc1

conformer,shape,ΔE (kJ/mol)
1,C2 on C3 equatorial,0.00
2,C2 on C3 axial,4.38
3,differs in other angles,29.03

### C(#C[C@@H]1CCCOCN1)[C@@H]1CC[C@@H]2CCN[C@H]2C1

conformer,shape,ΔE (kJ/mol)
1,differs in other angles,0.00
2,differs in other angles,0.44
3,differs in other angles,0.53
4,differs in other angles,8.30
5,differs in other angles,10.54

### C(#C[C@@H]1CCCOCN1)[C@@H]1CC[C@H]2CCN[C@@H]2C1

conformer,shape,ΔE (kJ/mol)
1,C1 on C10 equatorial; C14 on C13 equatorial; N16 on C17 equatorial,0.00
2,C1 on C10 equatorial; C14 on C13 equatorial; N16 on C17 equatorial,0.54
3,C1 on C10 equatorial; C14 on C13 equatorial; N16 on C17 equatorial,4.12
4,C1 on C10 equatorial; C14 on C13 equatorial; N16 on C17 equatorial,5.74
5,C1 on C10 equatorial; C14 on C13 equatorial; N16 on C17 equatorial,7.57

### C(#C[C@@H]1CCCOOC1)c1nnon1

conformer,shape,ΔE (kJ/mol)
1,differs in other angles,0.00
2,differs in other angles,0.05
3,differs in other angles,0.87
4,differs in other angles,3.53